# Calculated heats of reaction (gas phase, 298.15 K, ±0.7 kcal/mol)

| reaction | type | heat of reaction (kcal/mol) | Gibbs energy of reaction (kcal/mol) |
| --- | --- | --- | --- |
| CCc1cncc(C(=O)OC)c1 + methane (C) → CCc1cncc(C)c1 + methyl formate (COC=O) | exchange of groups with methane | 9.3 | 6.4 |
| C=CC(CC(C)=O)NC=CCOC + hydrogen ([H][H]) → C=CC(CC(C)O)NC=CCOC | hydrogenation of the C=O bond | -13.7 | -3.9 |
| C=COC(C=C)c1ccc(F)cc1 + hydrogen bromide (Br) → C=CC(OC(C)Br)c1ccc(F)cc1 | addition of hydrogen bromide to the C=C bond | -20.5 | -9.6 |